# Effects of one substituent, calculated (gas phase, 298.15 K, ±0.5 kcal/mol)

## Bond dissociation enthalpy

{"substituent": "H", "molecule": "[SiH3]CO[SiH3]", "product": "[CH2][SiH3] + [O][SiH3]", "bond_dissociation_enthalpy_kcal_per_mol": 88.9}
{"substituent": "allyl", "molecule": "C=CC[SiH2]OC[SiH3]", "product": "C=CC[SiH2][O] + [CH2][SiH3]", "bond_dissociation_enthalpy_kcal_per_mol": 88.9}
{"substituent": "phenoxy", "molecule": "[SiH3]CO[SiH2]Oc1ccccc1", "product": "[CH2][SiH3] + [O][SiH2]Oc1ccccc1", "bond_dissociation_enthalpy_kcal_per_mol": 89.7}
{"substituent": "4-nitrophenyl", "molecule": "O=[N+]([O-])c1ccc([SiH2]OC[SiH3])cc1", "product": "[O][SiH2]c1ccc([N+](=O)[O-])cc1 + [CH2][SiH3]", "bond_dissociation_enthalpy_kcal_per_mol": 89.8}
{"substituent": "2-thienyl", "molecule": "[SiH3]CO[SiH2]c1cccs1", "product": "[CH2][SiH3] + [O][SiH2]c1cccs1", "bond_dissociation_enthalpy_kcal_per_mol": 89.8}

{"substituent": "dimethylamino", "molecule": "CN(C)c1cccc(S)c1", "product": "CN(C)c1[c]c(S)ccc1 + [H]", "bond_dissociation_enthalpy_kcal_per_mol": 111.5}
{"substituent": "isopropyl", "molecule": "CC(C)c1cccc(S)c1", "product": "CC(C)c1[c]c(S)ccc1 + [H]", "bond_dissociation_enthalpy_kcal_per_mol": 112.1}
{"substituent": "H", "molecule": "Sc1ccccc1", "product": "Sc1[c]cccc1 + [H]", "bond_dissociation_enthalpy_kcal_per_mol": 112.8}
{"substituent": "benzyl", "molecule": "Sc1cccc(Cc2ccccc2)c1", "product": "Sc1[c]c(Cc2ccccc2)ccc1 + [H]", "bond_dissociation_enthalpy_kcal_per_mol": 112.9}
{"substituent": "ethynyl", "molecule": "C#Cc1cccc(S)c1", "product": "C#Cc1[c]c(S)ccc1 + [H]", "bond_dissociation_enthalpy_kcal_per_mol": 114.1}

## Proton affinity

{"substituent": "acetoxy", "molecule": "C#CCNC(=O)NOC(C)=O", "product": "C#CCNC(=[OH+])NOC(C)=O", "proton_affinity_kcal_per_mol": 212.3}
{"substituent": "fluoromethyl", "molecule": "C#CCNC(=O)NCF", "product": "C#CCNC(=[OH+])NCF", "proton_affinity_kcal_per_mol": 212.7}
{"substituent": "H", "molecule": "C#CCNC(N)=O", "product": "C#CCNC(N)=[OH+]", "proton_affinity_kcal_per_mol": 214.6}
{"substituent": "2-oxopropyl", "molecule": "C#CCNC(=O)NCC(C)=O", "product": "C#CCNC(=[OH+])NCC(C)=O", "proton_affinity_kcal_per_mol": 222.5}
{"substituent": "benzyl", "molecule": "C#CCNC(=O)NCc1ccccc1", "product": "C#CCNC(=[OH+])NCc1ccccc1", "proton_affinity_kcal_per_mol": 223.2}